Geometry and vibrations (computed, isolated molecules, Å, at the energy minimum)

CP(C)c1nc(S(=O)(=O)c2cscn2)co1, C8H9N2O3PS2

25
C8H9N2O3PS2
P -1.56 2.01 -1.62
H 0.81 2.49 -1.62
O -2.25 -0.20 -0.16
N -0.12 0.37 0.17
H -2.34 -1.91 1.04
C -0.42 -0.78 0.89
O 1.44 -0.69 2.70
H -0.16 3.95 -1.80
H 0.05 3.20 -0.20
H 2.40 -4.16 -1.80
H -3.09 3.82 -1.18
H 3.67 -1.21 1.37
S 0.71 -1.63 1.90
S 3.96 -2.73 -0.55
O -0.01 -2.71 2.48
N 1.45 -3.14 -0.23
C 3.17 -1.90 0.71
C 1.86 -2.26 0.72
C -1.71 -1.12 0.69
C 2.46 -3.47 -0.97
H -3.72 2.30 -0.56
C -2.83 2.91 -0.64
C -0.07 3.01 -1.26
C -1.22 0.67 -0.43
H -2.47 3.17 0.36

Harmonic vibrations (cm^-1): 19, 28, 39, 53, 94, 101, 156, 172, 178, 183, 196, 244, 274, 285, 310, 326, 365, 380, 443, 492, 505, 572, 610, 639, 670, 688, 691, 725, 738, 781, 829, 832, 834, 847, 891, 892, 923, 926, 940, 975, 985, 1102, 1132, 1145, 1178, 1240, 1249, 1302, 1322, 1336, 1340, 1397, 1453, 1463, 1464, 1475, 1479, 1507, 1534, 1586, 3037, 3044, 3129, 3135, 3138, 3146, 3234, 3272, 3310
Zero-point energy: 448 kJ/mol
Entropy at 298.15 K (vibrations below 60 cm^-1 counted as 60): 543.8 J/(mol K)
Rotational constants (GHz): 0.680, 0.226, 0.199

C[C@@H](c1ccc(F)cn1)[C@@H]1CO[C@@H]2[C@H](C1)[C@@H]2C(F)(F)F, C14H15F4NO

35
C14H15F4NO
C -0.46 1.16 0.52
N -1.52 -2.10 0.15
C -3.88 -2.37 0.09
C -2.85 -0.83 -1.38
H 0.64 -0.63 0.59
F 4.33 0.70 2.19
H -1.35 0.71 0.96
H 3.38 2.96 1.63
F -4.96 -2.98 0.58
H -4.99 -1.19 -1.31
C 0.53 -1.64 -1.97
H 1.05 3.64 1.23
C 2.67 2.16 1.47
C -1.62 -1.19 -0.82
C 0.41 0.13 -0.15
O 0.23 1.77 1.61
H -0.02 -2.12 -2.78
H 2.53 0.06 -0.66
H -0.59 0.19 -2.05
F 2.35 -0.13 2.06
C -0.33 -0.57 -1.30
C 3.02 0.99 2.33
F 2.83 1.27 3.62
C 2.12 2.06 0.06
H 1.44 -1.22 -2.39
H -0.78 1.94 -0.19
C 1.26 2.58 1.17
H 0.80 -2.40 -1.24
C -4.01 -1.43 -0.92
C 1.71 0.78 -0.66
H 2.54 2.81 -0.60
H -2.53 -3.41 1.39
C -2.63 -2.68 0.60
H 1.55 1.07 -1.70
H -2.89 -0.09 -2.16

Harmonic vibrations (cm^-1): 24, 30, 34, 47, 77, 123, 147, 150, 182, 215, 230, 250, 272, 291, 311, 354, 378, 419, 421, 449, 450, 467, 511, 515, 541, 555, 576, 628, 644, 704, 736, 755, 783, 792, 804, 850, 852, 861, 882, 904, 937, 952, 972, 1003, 1025, 1039, 1054, 1061, 1075, 1084, 1112, 1132, 1138, 1148, 1161, 1175, 1190, 1201, 1214, 1251, 1252, 1265, 1278, 1287, 1306, 1316, 1327, 1343, 1358, 1372, 1382, 1391, 1408, 1417, 1428, 1429, 1482, 1499, 1504, 1505, 1509, 1523, 1632, 1644, 2980, 3012, 3027, 3041, 3088, 3106, 3118, 3121, 3128, 3135, 3167, 3184, 3188, 3194, 3218
Zero-point energy: 722 kJ/mol
Entropy at 298.15 K (vibrations below 60 cm^-1 counted as 60): 559.0 J/(mol K)
Rotational constants (GHz): 0.718, 0.161, 0.154